Reaction enthalpies from bond strengths (computed, gas phase, 298.15 K, bond dissociation enthalpies in kcal/mol, ±0.5 kcal/mol)

CCN(C)C(=O)CC(C)(C)C + Br (hydrogen bromide) → CBr (bromomethane) + CCNC(=O)CC(C)(C)C; broken C-N in CCN(C)C(=O)CC(C)(C)C 87.7, Br-H in Br (hydrogen bromide) 87.2; formed C-Br in CBr (bromomethane) 70.2, N-H in CCNC(=O)CC(C)(C)C 107.7; ΔH 174.9 - 177.9 = -3.0 kcal/mol

C#CC[SiH2]C1CCC1 + F (hydrogen fluoride) → C#CCF (fluoromethylacetylene) + [SiH3]C1CCC1 (silylcyclobutane); broken C-Si in C#CC[SiH2]C1CCC1 78.2, F-H in F (hydrogen fluoride) 136.3; formed C-F in C#CCF (fluoromethylacetylene) 97.5, Si-H in [SiH3]C1CCC1 (silylcyclobutane) 91.9; ΔH 214.5 - 189.4 = 25.1 kcal/mol

O=C(O)c1ccc(Cl)nc1 + [H][H] (hydrogen) → O=CO (formic acid) + Clc1ccccn1 (2-chloropyridine); broken C-C in O=C(O)c1ccc(Cl)nc1 107.4, H-H in [H][H] (hydrogen) 104.1; formed C-H in O=CO (formic acid) 98.4, C-H in Clc1ccccn1 (2-chloropyridine) 114.3; ΔH 211.5 - 212.7 = -1.2 kcal/mol